**Vibrations of CS(=O)(=O)[C@H](CC(F)(F)F)N=O, C4H6F3NO3S, calculated (gas phase, harmonic)**

Vibrational wavenumbers, cm⁻¹: 41, 47, 61, 94, 136, 176, 190, 225, 246, 259, 317, 364, 384, 416, 500, 524, 536, 564, 630, 697, 737, 772, 827, 869, 951, 980, 989, 1099, 1146, 1178, 1191, 1209, 1274, 1303, 1341, 1356, 1392, 1425, 1458, 1463, 1468, 1614, 3063, 3090, 3094, 3152, 3169, 3183
Zero-point energy: 3.174 eV
Entropy at 298.15 K (vibrations below 60 cm^-1 counted as 60): 467.7 J/(mol K)
Rotational constants (GHz): 1.407, 0.538, 0.467